## Calculated acidities of NCc1ccc2nc(O)[nH]c2c1 (isolated molecules, 298.15 K, machine-learned potential, ±2 kJ/mol)

ion formed,atom,deprotonation enthalpy (kJ/mol)
NCc1ccc2nc([O-])[nH]c2c1,O,1385
NCc1ccc2nc(O)[n-]c2c1,N,1408
[NH-]Cc1ccc2nc(O)[nH]c2c1,N,1625